Conformers, calculated (isolated molecules, atoms numbered as in the SMILES, hydrogens last, machine-learned potential, ±0.1 kcal/mol)

C=CC(=S)Cc1cccs1:

conformer	shape	relative energy (kcal/mol)
1	C1-C2-C3-S4 -179°; C2-C3-C5-C6 -75°; C3-C5-C6-C7 -43°	0.00
2	C1-C2-C3-S4 -177°; C2-C3-C5-C6 88°; C3-C5-C6-C7 88°	0.55
3	C1-C2-C3-S4 5°; C2-C3-C5-C6 -63°; C3-C5-C6-C7 118°	0.76
4	C1-C2-C3-S4 6°; C2-C3-C5-C6 -67°; C3-C5-C6-C7 -57°	0.93
5	C1-C2-C3-S4 1°; C2-C3-C5-C6 62°; C3-C5-C6-C7 58°	0.95

O=C(/C=C/OC(F)(F)F)Cc1ccc(Cl)cc1:

conformer	shape	relative energy (kcal/mol)
1	O1-C2-C3-C4 -2°; C3-C4-O5-C6 180°; C4-O5-C6-F7 61°; O1-C2-C10-C11 -112°; C2-C10-C11-C12 -117°	0.00
2	O1-C2-C3-C4 0°; C3-C4-O5-C6 -177°; C4-O5-C6-F7 60°; O1-C2-C10-C11 -113°; C2-C10-C11-C12 -118°	0.01
3	O1-C2-C3-C4 176°; C3-C4-O5-C6 176°; C4-O5-C6-F7 179°; O1-C2-C10-C11 -105°; C2-C10-C11-C12 50°	0.41
4	O1-C2-C3-C4 -4°; C3-C4-O5-C6 0°; C4-O5-C6-F7 180°; O1-C2-C10-C11 -114°; C2-C10-C11-C12 62°	0.81